# Electron affinities of radicals (computed, isolated molecules, 298.15 K, machine-learned potential, ±0.5 kcal/mol)

radical: anion; electron affinity (kcal/mol)
CC(=O)CC#C[CH]C#N: CC(=O)CC#C[CH-]C#N; 50.5
[CH2]C(=O)CC#CCC#N: [CH2-]C(=O)CC#CCC#N; 51.2
CC(=O)CC#C[CH]C(=O)O: CC(=O)CC#C[CH-]C(=O)O; 52.7
CC(=O)[CH]C#CCC#N: CC(=O)[CH-]C#CCC#N; 56.5
CC(=O)[CH]C#CCC(=O)O: CC(=O)[CH-]C#CCC(=O)O; 62.8
[CH2]C(=O)CC#CCC(=O)O: [CH2-]C(=O)CC#CCC(=O)O; 64.7
CC(=O)CC#CCC([O])=O: CC(=O)CC#CCC(=O)[O-]; 90.2